Torsional energies (computed, gas phase, the rest relaxed at each angle, atoms numbered as in the SMILES, hydrogens last, machine-learned potential, ±0.4 kJ/mol)

C=CS

| C1-C2-S3-H7 angle (degrees) | relative energy (kJ/mol) |
| --- | --- |
| -165 | 1.4 |
| -150 | 1.6 |
| -135 | 2.8 |
| -120 | 5.1 |
| -105 | 7.8 |
| -90 | 10.0 |
| -75 | 10.9 |
| -60 | 10.0 |
| -45 | 7.4 |
| -30 | 3.9 |
| -15 | 1.1 |
| 0 | 0.0 |
| 15 | 1.1 |
| 30 | 3.9 |
| 45 | 7.4 |
| 60 | 10.0 |
| 75 | 10.9 |
| 90 | 10.0 |
| 105 | 7.8 |
| 120 | 5.1 |
| 135 | 2.8 |
| 150 | 1.6 |
| 165 | 1.4 |
| 180 | 1.5 |

N#C/C=C/[N+](=O)[O-]

| C3-C4-N5-O6 angle (degrees) | relative energy (kJ/mol) |
| --- | --- |
| -165 | 1.0 |
| -150 | 3.8 |
| -135 | 8.3 |
| -120 | 13.9 |
| -105 | 18.8 |
| -90 | 20.7 |
| -75 | 18.6 |
| -60 | 14.0 |
| -45 | 8.6 |
| -30 | 4.0 |
| -15 | 1.0 |
| 0 | 0.0 |
| 15 | 1.0 |
| 30 | 4.0 |
| 45 | 8.6 |
| 60 | 14.0 |
| 75 | 18.6 |
| 90 | 20.7 |
| 105 | 18.8 |
| 120 | 13.9 |
| 135 | 8.3 |
| 150 | 3.8 |
| 165 | 1.0 |
| 180 | 0.0 |

C[C@@H](C#N)C(=O)O

| C1-C2-C5-O6 angle (degrees) | relative energy (kJ/mol) |
| --- | --- |
| -165 | 7.2 |
| -150 | 5.8 |
| -135 | 4.3 |
| -120 | 3.2 |
| -105 | 2.8 |
| -90 | 3.1 |
| -75 | 3.6 |
| -60 | 3.8 |
| -45 | 3.0 |
| -30 | 1.6 |
| -15 | 0.4 |
| 0 | 0.0 |
| 15 | 0.4 |
| 30 | 1.3 |
| 45 | 2.3 |
| 60 | 2.6 |
| 75 | 2.5 |
| 90 | 2.2 |
| 105 | 2.2 |
| 120 | 2.8 |
| 135 | 3.9 |
| 150 | 5.6 |
| 165 | 7.2 |
| 180 | 7.9 |